**Conformers (calculated, gas phase, atoms numbered as in the SMILES, hydrogens last, machine-learned potential, ±0.4 kJ/mol)**

CC[C@@](C)(C[N+](=O)[O-])c1ccccc1Cc1cccnc1

conformer	shape	ΔE (kJ/mol)
1	C1-C2-C3-C4 64°; C2-C3-C5-N6 164°; C3-C5-N6-O7 77°; C2-C3-C9-C10 128°; C13-C14-C15-C16 -87°	0.00
2	C1-C2-C3-C4 74°; C2-C3-C5-N6 -33°; C3-C5-N6-O7 96°; C2-C3-C9-C10 113°; C13-C14-C15-C16 80°	2.30
3	C1-C2-C3-C4 64°; C2-C3-C5-N6 69°; C3-C5-N6-O7 97°; C2-C3-C9-C10 -31°; C13-C14-C15-C16 -105°	2.45
4	C1-C2-C3-C4 75°; C2-C3-C5-N6 -39°; C3-C5-N6-O7 95°; C2-C3-C9-C10 122°; C13-C14-C15-C16 47°	4.38
5	C1-C2-C3-C4 72°; C2-C3-C5-N6 164°; C3-C5-N6-O7 76°; C2-C3-C9-C10 128°; C13-C14-C15-C16 27°	4.92

CC[C@@](C)(NCCO)c1cnsn1

conformer	shape	ΔE (kJ/mol)
1	C1-C2-C3-C4 60°; C2-C3-N5-C6 -175°; C3-N5-C6-C7 -168°; N5-C6-C7-O8 56°; C6-C7-O8-H27 -42°; hydrogen bond O8-H···N5 2.25 Å	0.00
2	C1-C2-C3-C4 -57°; C2-C3-N5-C6 179°; C3-N5-C6-C7 -149°; N5-C6-C7-O8 55°; C6-C7-O8-H27 31°; hydrogen bond N5-H···O8 2.28 Å; hydrogen bond O8-H···N13 2.24 Å	3.68
3	C1-C2-C3-C4 -178°; C2-C3-N5-C6 -176°; C3-N5-C6-C7 104°; N5-C6-C7-O8 50°; C6-C7-O8-H27 -42°; hydrogen bond O8-H···N5 2.20 Å	3.87
4	C1-C2-C3-C4 61°; C2-C3-N5-C6 -174°; C3-N5-C6-C7 -160°; N5-C6-C7-O8 -56°; C6-C7-O8-H27 75°	4.64
5	C1-C2-C3-C4 60°; C2-C3-N5-C6 179°; C3-N5-C6-C7 -100°; N5-C6-C7-O8 -49°; C6-C7-O8-H27 38°; hydrogen bond O8-H···N5 2.18 Å	5.96

CC[C@@](C)(NO)[P@@](C)c1nnno1

conformer	shape	ΔE (kJ/mol)
1	C1-C2-C3-C4 68°; C2-C3-N5-O6 73°; C3-N5-O6-H23 -122°; C2-C3-P7-C8 -160°; C3-P7-C9-N10 -129°	0.00
2	C1-C2-C3-C4 52°; C2-C3-N5-O6 -62°; C3-N5-O6-H23 -125°; C2-C3-P7-C8 180°; C3-P7-C9-N10 33°	0.30
3	C1-C2-C3-C4 -179°; C2-C3-N5-O6 -54°; C3-N5-O6-H23 -125°; C2-C3-P7-C8 55°; C3-P7-C9-N10 -115°	3.54
4	C1-C2-C3-C4 65°; C2-C3-N5-O6 -64°; C3-N5-O6-H23 123°; C2-C3-P7-C8 -33°; C3-P7-C9-N10 60°	8.88
5	C1-C2-C3-C4 65°; C2-C3-N5-O6 -162°; C3-N5-O6-H23 -120°; C2-C3-P7-C8 -34°; C3-P7-C9-N10 57°	9.30

CC[C@@](C)(Oc1occ2c1S[C@@](Br)(NC)C2)C(=O)CN(C)C

conformer	shape	ΔE (kJ/mol)
1	C1-C2-C3-C4 57°; C2-C3-O5-C6 -57°; C3-O5-C6-O7 100°; S11-C12-N14-C15 179°; C2-C3-C17-O18 84°	0.00
2	C1-C2-C3-C4 178°; C2-C3-O5-C6 -62°; C3-O5-C6-O7 95°; S11-C12-N14-C15 -52°; C2-C3-C17-O18 63°	0.34
3	C1-C2-C3-C4 -175°; C2-C3-O5-C6 -59°; C3-O5-C6-O7 176°; S11-C12-N14-C15 177°; C2-C3-C17-O18 58°	0.39
4	C1-C2-C3-C4 -41°; C2-C3-O5-C6 -53°; C3-O5-C6-O7 95°; S11-C12-N14-C15 179°; C2-C3-C17-O18 78°	1.91
5	C1-C2-C3-C4 73°; C2-C3-O5-C6 -161°; C3-O5-C6-O7 -67°; S11-C12-N14-C15 -51°; C2-C3-C17-O18 101°	2.51

CC[C@@](C)(S)[C@@H]1C[C@@H](Cl)N[C@@H]([Si](C)(C)COC)C1

conformer	shape	ΔE (kJ/mol)
1	C1-C2-C3-C4 -50°; C2-C3-S5-H27 64°; C2-C3-C6-C7 -165°; N10-C11-Si12-C13 85°; C11-Si12-C15-O16 -54°	0.00
2	C1-C2-C3-C4 -48°; C2-C3-S5-H27 -168°; C2-C3-C6-C7 -49°; N10-C11-Si12-C13 -159°; C11-Si12-C15-O16 -37°; hydrogen bond N10-H···O16 2.29 Å	2.32
3	C1-C2-C3-C4 -45°; C2-C3-S5-H27 -164°; C2-C3-C6-C7 -53°; N10-C11-Si12-C13 97°; C11-Si12-C15-O16 -62°; C3 on C6 equatorial; Cl9 on C8 axial; Si12 on C11 axial	4.26
4	C1-C2-C3-C4 67°; C2-C3-S5-H27 -59°; C2-C3-C6-C7 -58°; N10-C11-Si12-C13 -63°; C11-Si12-C15-O16 56°	7.72
5	C1-C2-C3-C4 -50°; C2-C3-S5-H27 52°; C2-C3-C6-C7 -59°; N10-C11-Si12-C13 -57°; C11-Si12-C15-O16 74°	8.97

CC[C@@](C)(S)[C@@H]1C[C@@H](Cl)N[C@H]([Si](C)(C)COC)C1

conformer	shape	ΔE (kJ/mol)
1	C1-C2-C3-C4 67°; C2-C3-S5-H27 -48°; C2-C3-C6-C7 -51°; N10-C11-Si12-C13 155°; C11-Si12-C15-O16 39°; C3 on C6 equatorial; Cl9 on C8 axial; Si12 on C11 equatorial; hydrogen bond N10-H···O16 2.23 Å	0.00
2	C1-C2-C3-C4 67°; C2-C3-S5-H27 45°; C2-C3-C6-C7 -58°; N10-C11-Si12-C13 47°; C11-Si12-C15-O16 -76°; C3 on C6 equatorial; Cl9 on C8 axial; Si12 on C11 equatorial	2.30
3	C1-C2-C3-C4 178°; C2-C3-S5-H27 -161°; C2-C3-C6-C7 180°; N10-C11-Si12-C13 -74°; C11-Si12-C15-O16 -179°; C3 on C6 equatorial; Cl9 on C8 axial; Si12 on C11 equatorial	8.00
4	C1-C2-C3-C4 176°; C2-C3-S5-H27 -59°; C2-C3-C6-C7 180°; N10-C11-Si12-C13 175°; C11-Si12-C15-O16 -56°; C3 on C6 equatorial; Cl9 on C8 axial; Si12 on C11 equatorial; hydrogen bond N10-H···O16 2.15 Å	8.70
5	C1-C2-C3-C4 -151°; C2-C3-S5-H27 62°; C2-C3-C6-C7 -54°; N10-C11-Si12-C13 179°; C11-Si12-C15-O16 -57°; C3 on C6 equatorial; Cl9 on C8 axial; Si12 on C11 equatorial; hydrogen bond N10-H···O16 2.14 Å	9.08